Computed isomers of C6H12FNO2 (gas phase, 298.15 K, machine-learned potential, ±1.9 kJ/mol)

isomer: relative enthalpy (kJ/mol)
CN(C)C[C@@H](CF)C(=O)O: 0.0
O=CN(CCF)CCCO: 5.3